Distorted molecules, calculated positions (Å) and forces (kcal/mol/Å, ±0.2). Atoms in the order of the SMILES, hydrogens last

**O=C(O)/C=C\C=N/Oc1ccccc1**

Energy above the relaxed shape: 15.2 kcal/mol

| atom | x (Å) | y (Å) | z (Å) | Fx (kcal/mol/Å) | Fy (kcal/mol/Å) | Fz (kcal/mol/Å) |
| --- | --- | --- | --- | --- | --- | --- |
| O1 | 2.169 | -0.798 | 4.063 | -0.4 | -0.8 | 1.2 |
| C2 | 3.036 | -0.185 | 3.493 | -6.3 | -0.3 | -5.1 |
| O3 | 4.230 | 0.078 | 4.063 | -0.5 | 0.0 | -0.8 |
| C4 | 2.985 | 0.379 | 2.127 | -31.4 | 12.3 | -60.6 |
| C5 | 1.949 | 0.343 | 1.172 | -0.3 | -99.0 | 233.1 |
| C6 | 0.676 | -0.372 | 1.583 | 17.9 | 24.0 | -39.1 |
| N7 | -0.321 | -0.482 | 0.776 | -4.4 | -4.3 | 5.4 |
| O8 | -0.054 | 0.101 | -0.458 | -0.8 | 0.1 | -0.1 |
| C9 | -1.131 | 0.041 | -1.320 | 0.8 | 0.0 | 0.7 |
| C10 | -2.383 | -0.448 | -0.974 | -0.1 | 0.0 | 0.7 |
| C11 | -3.389 | -0.438 | -1.936 | 0.5 | 0.1 | -0.6 |
| C12 | -3.154 | 0.048 | -3.216 | 0.2 | 0.1 | -0.3 |
| C13 | -1.891 | 0.532 | -3.541 | 0.0 | 0.1 | 0.3 |
| C14 | -0.875 | 0.531 | -2.596 | -0.3 | 0.0 | -0.6 |
| H15 | 4.200 | -0.317 | 4.945 | -0.4 | 0.5 | -1.2 |
| H16 | 3.877 | 0.896 | 1.809 | 4.7 | 0.4 | 3.8 |
| H17 | 2.029 | 0.741 | 0.313 | 14.1 | 64.3 | -137.4 |
| H18 | 0.515 | -0.822 | 2.549 | 7.1 | 2.8 | 0.6 |
| H19 | -2.563 | -0.822 | 0.019 | 0.2 | 0.0 | -0.3 |
| H20 | -4.366 | -0.817 | -1.674 | -0.5 | -0.1 | 0.1 |
| H21 | -3.945 | 0.050 | -3.952 | 0.0 | 0.0 | 0.1 |
| H22 | -1.692 | 0.914 | -4.533 | -0.1 | -0.2 | 0.1 |
| H23 | 0.112 | 0.902 | -2.831 | 0.1 | 0.0 | 0.1 |

Bond to hydrogen, length, relaxed length, force on H away from its neighbour:
O3–H15 0.967 0.967 -1.3
C4–H16 1.079 1.079 3.0
C5–H17 0.950 1.080 152.3
C6–H18 1.078 1.078 -1.7
C10–H19 1.076 1.076 -0.3
C11–H20 1.080 1.080 0.5
C12–H21 1.080 1.080 -0.1
C13–H22 1.081 1.081 -0.2
C14–H23 1.080 1.080 0.1

**O/N=C/CCF**

Energy above the relaxed shape: 16.7 kcal/mol

| atom | x (Å) | y (Å) | z (Å) | Fx (kcal/mol/Å) | Fy (kcal/mol/Å) | Fz (kcal/mol/Å) |
| --- | --- | --- | --- | --- | --- | --- |
| O1 | -0.736 | 2.515 | -1.189 | -18.0 | -24.0 | 46.8 |
| N2 | 0.087 | 1.400 | -1.048 | 7.2 | -38.9 | 52.2 |
| C3 | -0.105 | 0.731 | 0.103 | 7.6 | 91.2 | -105.1 |
| C4 | 0.751 | -0.393 | 0.349 | -62.8 | -14.3 | 122.2 |
| C5 | -0.092 | -1.623 | 0.447 | -51.1 | -16.0 | -42.1 |
| F6 | -1.094 | -1.608 | 1.425 | 17.7 | 13.2 | 5.0 |
| H7 | -0.458 | 2.881 | -1.995 | 13.4 | 13.6 | -36.1 |
| H8 | -0.873 | 1.126 | 0.698 | -20.3 | 0.8 | 29.7 |
| H9 | 1.440 | -0.494 | -0.360 | 68.0 | -10.5 | -64.9 |
| H10 | 1.186 | -0.349 | 1.392 | 1.8 | 10.0 | -26.8 |
| H11 | 0.507 | -2.467 | 0.613 | 18.7 | -29.5 | 9.5 |
| H12 | -0.690 | -1.796 | -0.482 | 17.8 | 4.5 | 9.5 |

Bond to hydrogen, length, relaxed length, force on H away from its neighbour:
O1–H7 0.928 0.960 40.7
C3–H8 1.049 1.087 32.0
C4–H9 0.994 1.090 94.5
C4–H10 1.131 1.091 -23.6
C5–H11 1.048 1.088 35.9
C5–H12 1.118 1.090 -18.1

**CC(=O)C[C@H](O)/C=C/C(=O)Br**

Energy above the relaxed shape: 33.1 kcal/mol

| atom | x (Å) | y (Å) | z (Å) | Fx (kcal/mol/Å) | Fy (kcal/mol/Å) | Fz (kcal/mol/Å) |
| --- | --- | --- | --- | --- | --- | --- |
| C1 | 3.169 | 1.138 | -0.652 | 23.2 | 91.9 | -7.1 |
| C2 | 2.170 | 0.080 | -0.661 | -15.9 | -12.5 | 22.2 |
| O3 | 2.404 | -1.057 | -1.009 | 2.4 | -6.7 | -10.6 |
| C4 | 0.832 | 0.439 | -0.072 | 11.3 | -36.5 | 68.6 |
| C5 | -0.099 | -0.765 | 0.090 | 52.7 | -1.3 | 96.3 |
| O6 | -0.367 | -1.335 | -1.024 | 42.6 | -86.4 | -168.4 |
| C7 | -1.365 | -0.428 | 0.715 | 14.9 | 24.7 | 52.4 |
| C8 | -2.564 | -0.551 | 0.219 | -15.0 | -22.9 | -53.3 |
| C9 | -3.809 | -0.214 | 0.799 | -122.3 | 25.9 | 9.5 |
| O10 | -4.971 | -0.255 | 0.343 | 103.0 | -6.4 | 23.8 |
| Br11 | -3.729 | 0.593 | 2.651 | 5.0 | -6.8 | -10.0 |
| H12 | 2.751 | 2.045 | -1.284 | 15.4 | -38.9 | 25.5 |
| H13 | 4.138 | 0.888 | -1.100 | -9.9 | -6.3 | 4.8 |
| H14 | 3.361 | 1.641 | 0.374 | -12.1 | -26.8 | -34.3 |
| H15 | 0.301 | 1.155 | -0.567 | -25.4 | 49.1 | -41.0 |
| H16 | 0.973 | 0.848 | 0.957 | 7.1 | -1.5 | -15.0 |
| H17 | 0.412 | -1.546 | 0.784 | -10.7 | 29.9 | -8.2 |
| H18 | 0.537 | -1.662 | -1.457 | -64.1 | 24.0 | 31.9 |
| H19 | -1.292 | -0.051 | 1.704 | 2.6 | 10.2 | 20.3 |
| H20 | -2.649 | -0.956 | -0.773 | -4.6 | -2.6 | -7.4 |

Bond to hydrogen, length, relaxed length, force on H away from its neighbour:
C1–H12 1.182 1.091 -48.9
C1–H13 1.096 1.085 -9.3
C1–H14 1.159 1.090 -44.0
C4–H15 1.020 1.093 67.6
C4–H16 1.116 1.093 -13.5
C5–H17 1.163 1.097 -29.7
O6–H18 1.054 0.964 -75.5
C7–H19 1.061 1.083 22.7
C8–H20 1.075 1.081 8.2

**C#Cc1ccc(C(=O)OO)o1**

Energy above the relaxed shape: 26.3 kcal/mol

| atom | x (Å) | y (Å) | z (Å) | Fx (kcal/mol/Å) | Fy (kcal/mol/Å) | Fz (kcal/mol/Å) |
| --- | --- | --- | --- | --- | --- | --- |
| C1 | 3.592 | 1.166 | 1.026 | -47.4 | -1.6 | -1.7 |
| C2 | 2.376 | 1.025 | 0.940 | 72.6 | 9.2 | 2.0 |
| C3 | 1.016 | 0.800 | 0.796 | 11.1 | -46.1 | -20.6 |
| C4 | -0.028 | 1.118 | 1.539 | -59.1 | 36.4 | 26.1 |
| C5 | -1.201 | 0.492 | 0.840 | 65.1 | 90.0 | 121.1 |
| C6 | -0.709 | -0.194 | -0.090 | 40.9 | -78.5 | -111.4 |
| C7 | -1.442 | -0.973 | -1.098 | 71.0 | -15.2 | -18.5 |
| O8 | -2.604 | -1.153 | -1.157 | -54.2 | -1.2 | 3.3 |
| O9 | -0.575 | -1.548 | -2.012 | -17.1 | 14.6 | 21.7 |
| O10 | -1.309 | -2.361 | -2.915 | -69.1 | 2.0 | 4.4 |
| O11 | 0.646 | -0.129 | -0.180 | 3.9 | 20.6 | -1.2 |
| H12 | 4.630 | 1.359 | 1.128 | 1.9 | -1.1 | -0.3 |
| H13 | -0.024 | 1.836 | 2.424 | -3.0 | -29.7 | -35.0 |
| H14 | -2.098 | 0.656 | 1.221 | -92.4 | 5.5 | 20.1 |
| H15 | -2.342 | -2.193 | -2.640 | 75.7 | -5.0 | -10.1 |

Bond to hydrogen, length, relaxed length, force on H away from its neighbour:
C1–H12 1.061 1.062 1.6
C4–H13 1.140 1.074 -45.9
C5–H14 0.988 1.074 92.5
O10–H15 1.082 0.980 -75.6

**C[Si](C)(C)/C=C/CO**

Energy above the relaxed shape: 11.8 kcal/mol

| atom | x (Å) | y (Å) | z (Å) | Fx (kcal/mol/Å) | Fy (kcal/mol/Å) | Fz (kcal/mol/Å) |
| --- | --- | --- | --- | --- | --- | --- |
| C1 | 1.329 | 1.623 | -1.367 | -4.3 | 3.8 | -1.0 |
| Si2 | -0.180 | 0.637 | -0.871 | -19.4 | -0.5 | 2.3 |
| C3 | -0.336 | -0.877 | -1.950 | 2.3 | -0.7 | -0.4 |
| C4 | -1.807 | 1.645 | -1.012 | 160.5 | 109.5 | -54.0 |
| C5 | -0.003 | 0.120 | 0.911 | 2.3 | -0.2 | -0.2 |
| C6 | 0.022 | -1.149 | 1.339 | -0.2 | -0.5 | 1.0 |
| C7 | 0.167 | -1.554 | 2.773 | -0.4 | -0.1 | -0.4 |
| O8 | 1.286 | -2.410 | 2.971 | -0.3 | -0.2 | 0.0 |
| H9 | 1.454 | 2.497 | -0.725 | 0.5 | 0.3 | 0.0 |
| H10 | 2.235 | 1.021 | -1.292 | -1.4 | -1.0 | 0.6 |
| H11 | 1.245 | 1.977 | -2.395 | 0.3 | 0.1 | -0.1 |
| H12 | 0.542 | -1.519 | -1.871 | 0.1 | -0.5 | -0.3 |
| H13 | -0.436 | -0.582 | -2.996 | -0.1 | -0.1 | -0.1 |
| H14 | -1.212 | -1.470 | -1.687 | -0.1 | 0.3 | 0.3 |
| H15 | -1.818 | 2.050 | -2.076 | -8.9 | -16.0 | 25.5 |
| H16 | -2.600 | 1.164 | -0.765 | -118.8 | -67.4 | 35.5 |
| H17 | -1.631 | 2.594 | -0.409 | -12.7 | -27.3 | -8.9 |
| H18 | 0.083 | 0.891 | 1.677 | -0.1 | 0.2 | 0.2 |
| H19 | -0.050 | -1.972 | 0.633 | 0.1 | -0.2 | -0.3 |
| H20 | 0.235 | -0.664 | 3.404 | -0.1 | 0.1 | 0.2 |
| H21 | -0.696 | -2.134 | 3.097 | 0.3 | 0.2 | 0.0 |
| H22 | 2.062 | -1.952 | 2.641 | 0.3 | 0.2 | -0.1 |

Bond to hydrogen, length, relaxed length, force on H away from its neighbour:
C1–H9 1.092 1.092 0.3
C1–H10 1.090 1.090 -0.6
C1–H11 1.090 1.090 0.1
C3–H12 1.091 1.091 0.4
C3–H13 1.091 1.091 0.1
C3–H14 1.090 1.090 0.0
C4–H15 1.139 1.092 -29.4
C4–H16 0.960 1.090 141.1
C4–H17 1.138 1.091 -29.4
C5–H18 1.090 1.090 0.3
C6–H19 1.087 1.087 0.3
C7–H20 1.093 1.093 0.2
C7–H21 1.089 1.089 -0.3
O8–H22 0.960 0.960 0.4

**N#Cc1ccc(/C=C\[C@H]2C[C@H]2C#N)cc1**

Energy above the relaxed shape: 180.2 kcal/mol

| atom | x (Å) | y (Å) | z (Å) | Fx (kcal/mol/Å) | Fy (kcal/mol/Å) | Fz (kcal/mol/Å) |
| --- | --- | --- | --- | --- | --- | --- |
| N1 | 1.350 | 4.603 | -3.357 | -46.8 | -51.7 | 73.6 |
| C2 | 0.780 | 3.937 | -2.524 | 68.6 | 99.7 | -106.5 |
| C3 | 0.175 | 3.032 | -1.723 | 2.4 | -184.9 | 9.2 |
| C4 | 0.789 | 1.461 | -1.974 | -157.6 | 150.9 | 106.0 |
| C5 | 0.190 | 0.470 | -1.369 | -94.0 | 151.5 | 59.6 |
| C6 | -0.859 | 0.818 | -0.468 | -90.7 | -23.8 | 92.3 |
| C7 | -1.589 | -0.200 | 0.536 | 70.9 | 110.1 | -126.1 |
| C8 | -0.965 | -1.004 | 1.244 | 52.0 | -224.4 | 83.5 |
| C9 | 0.454 | -1.465 | 1.229 | 46.9 | 75.4 | -34.3 |
| C10 | 0.921 | -2.318 | 2.370 | 224.9 | 111.6 | -132.4 |
| C11 | 1.029 | -2.878 | 0.825 | -72.6 | 8.5 | 56.9 |
| C12 | 0.031 | -4.022 | 0.551 | 224.5 | 335.8 | 87.7 |
| N13 | -0.450 | -4.927 | 0.272 | -169.4 | -292.9 | -87.0 |
| C14 | -1.478 | 2.034 | -0.205 | 27.2 | 18.9 | -15.4 |
| C15 | -0.981 | 3.075 | -0.962 | 59.3 | 69.4 | -23.8 |
| H16 | 1.492 | 1.318 | -2.547 | 166.7 | -18.0 | -136.0 |
| H17 | 0.276 | -0.458 | -1.293 | 46.8 | -181.6 | -14.2 |
| H18 | -2.573 | -0.170 | 0.535 | -100.9 | 9.3 | -0.5 |
| H19 | -1.525 | -1.979 | 1.682 | 8.3 | 62.7 | -6.0 |
| H20 | 1.115 | -0.485 | 0.736 | -27.5 | -72.0 | 44.9 |
| H21 | 2.030 | -1.972 | 2.850 | -79.7 | -31.9 | -26.9 |
| H22 | 0.281 | -2.772 | 2.876 | -123.7 | -83.6 | 106.7 |
| H23 | 2.027 | -2.878 | 0.404 | -10.4 | -8.1 | -4.8 |
| H24 | -2.131 | 2.405 | 0.621 | 4.7 | -34.7 | -17.8 |
| H25 | -1.179 | 4.128 | -0.854 | -30.0 | 3.5 | 11.4 |

Bond to hydrogen, length, relaxed length, force on H away from its neighbour:
C4–H16 0.918 1.080 215.3
C5–H17 0.935 1.080 183.4
C7–H18 0.984 1.083 101.1
C8–H19 1.207 1.084 -56.7
C9–H20 1.281 1.080 -86.6
C10–H21 1.257 1.079 -89.4
C10–H22 0.934 1.080 183.3
C11–H23 1.083 1.079 -7.7
C14–H24 1.116 1.081 -27.5
C15–H25 1.077 1.079 10.1